Reaction energies, computed (isolated molecules, 298.15 K, ±0.03 eV)

reaction	reaction enthalpy (eV)	ΔG (eV)
COC(=O)c1cc([N+](=O)[O-])cc([N+](=O)[O-])n1 + water, O -> COC(=O)c1cc([N+](=O)[O-])ccn1 + nitric acid, O[N+](=O)[O-]	1.086	1.029
bromomethane, CBr + CC=Cc1ccc(OC)cc1 -> COc1ccc(C=CCBr)cc1 + methane, C	-0.178	-0.104
CCN(C)[N+](=O)[O-] + ethanol, CCO -> CN(CCCO)[N+](=O)[O-] + methane, C	-0.186	-0.074